Calculated reaction energies (isolated molecules, 298.15 K, ±0.7 kcal/mol)

reaction                                                                                              type                               reaction enthalpy (kcal/mol)  ΔG (kcal/mol)
NCNCCO ⇌ C=CNCN + water, O                                                                            loss of water                      4.7                           -6.7
CS(=O)(=O)c1ncc(C(N)=O)cn1 + chlorine, ClCl ⇌ CS(=O)(=O)c1ncc(C(N)=O)c(Cl)n1 + hydrogen chloride, Cl  chlorination of the aromatic ring  -28.3                         -27.4
CS(=O)(=O)c1cnccn1 + chlorine, ClCl ⇌ CS(=O)(=O)c1cnc(Cl)cn1 + hydrogen chloride, Cl                  chlorination of the aromatic ring  -29.3                         -28.8